Isomers, calculated (gas phase, 298.15 K):

**C8H8F3N (±0.5 kcal/mol)**

isomer	ΔH relative to the lowest isomer listed (kcal/mol)
CCc1cccc(C(F)(F)F)n1	0.0
CCc1ccc(C(F)(F)F)cn1	0.5
CCc1ccc(C(F)(F)F)nc1	2.0

**C7H9F6NO (±0.2 kcal/mol)**

isomer	ΔH relative to the lowest isomer listed (kcal/mol)
FC(F)(F)O[C@H]1CNC[C@@H](C(F)(F)F)C1	0.0
FC(F)(F)O[C@H]1CNC[C@H](C(F)(F)F)C1	1.5

**C5H9NO3 (±0.19 kcal/mol)**

isomer	ΔH relative to the lowest isomer listed (kcal/mol)
O=C(CCO)/N=C/CO	0.0
O=C(CCO)/N=C\CO	1.3

**C7H17PSi (±0.4 kcal/mol)**

isomer	ΔH relative to the lowest isomer listed (kcal/mol)
C=CC[P@H]C[Si](C)(C)C	0.0
CP(C)C[SiH2]C1CCC1	24.2

**C14H25FN2O2 (±0.8 kcal/mol)**

isomer	ΔH relative to the lowest isomer listed (kcal/mol)
CC(C)(C)N1C[C@H]2C[C@H](F)NCC[C@@H]2C[C@H]1C(=O)O	0.0
O=C(N[C@H]1CCCC[C@@H](F)C1)[C@@H]1CCCC[C@H]1NO	26.3

**C7H13ClO (±0.4 kcal/mol)**

isomer	ΔH relative to the lowest isomer listed (kcal/mol)
CC[C@H]1CCC[C@@H](Cl)O1	0.0
CC(C)[C@H]1CO[C@H](Cl)C1	1.8
CC(C)[C@H]1C[C@H](Cl)CO1	4.3